**Computed reaction energies (isolated molecules, 298.15 K, ±0.7 kcal/mol)**

reaction: type, ΔH (kcal/mol)
COC(=O)CN(C)C=CF + water (O) = COC(=O)CN(C)CC(O)F: addition of water to the C=C bond, -20.1
COC(=O)CN(C)C=CF + methane (C) = CCN(C)C=CF + methyl formate (COC=O): exchange of groups with methane, 8.4
COC(=O)CN(C)C=CF + water (O) = COC(=O)CN(C)C(O)CF: addition of water to the C=C bond, -11.6
COC(=O)CN(C)C=CF + bromine (BrBr) = COC(=O)CN(C)C(Br)C(F)Br: addition of bromine to the C=C bond, -28.4
COC=CN(C)CCl + hydrogen bromide (Br) = COC(Br)CN(C)CCl: addition of hydrogen bromide to the C=C bond, -18.2
COC=CN(C)CCl + 1,3-butadiene (C=CC=C) = COC1CC=CCC1N(C)CCl: Diels-Alder reaction with 1,3-butadiene, -36.9
COC=CN(C)CCl + chlorine (ClCl) = COC=CN(C)C(Cl)Cl + hydrogen chloride (Cl): chlorination of a saturated carbon, -25.7
COC=CN(C)CCl + hydrogen chloride (Cl) = COC(Cl)CN(C)CCl: addition of hydrogen chloride to the C=C bond, -15.0
COCC=CN(C)CCN + hydrogen bromide (Br) = COCC(Br)CN(C)CCN: addition of hydrogen bromide to the C=C bond, -11.0
COCC=CN(C)CCN + hydrogen chloride (Cl) = COCCC(Cl)N(C)CCN: addition of hydrogen chloride to the C=C bond, -14.4
COCC=CN(C)CCN + chlorine (ClCl) = COCC=CN(CCl)CCN + hydrogen chloride (Cl): chlorination of a saturated carbon, -33.1
COCC=CN(C)CCN + bromine (BrBr) = COCC(Br)C(Br)N(C)CCN: addition of bromine to the C=C bond, -24.8
COCC=CN(C)CCc1ccccc1 + chlorine (ClCl) = COCC=CN(C)C(Cl)Cc1ccccc1 + hydrogen chloride (Cl): chlorination of a saturated carbon, -33.6
COCC=CN(C)CCc1ccccc1 + nitric acid (O[N+](=O)[O-]) = COCC=CN(C)CCc1ccccc1[N+](=O)[O-] + water (O): nitration of the aromatic ring with nitric acid, -28.2
COCC=CN(C)CCc1ccccc1 + hydrogen bromide (Br) = COCCC(Br)N(C)CCc1ccccc1: addition of hydrogen bromide to the C=C bond, -16.3
COCC=CN(C)CCc1ccccc1 + methane (C) = CC=CN(C)CCc1ccccc1 + dimethyl ether (COC): exchange of groups with methane, 6.2